Isomers (calculated, isolated molecules, 298.15 K):

C5H9NO2S (±0.008 eV):

isomer: enthalpy above the lowest of these (eV)
C/N=C(\CS)CC(=O)O: 0.000
C/N=C(/CS)CC(=O)O: 0.031

C3H10N2OS (±0.007 eV):

C[S@@](=O)[C@H](N)CN: 0.000
C[S@@](=O)[C@@H](N)CN: 0.006

C11H15F3 (±0.03 eV):

FC(F)(F)[C@@H]1C=CCC[C@H]1C1CCC1: 0.000
C=C[C@@H](C[C@H](C=C)C(F)(F)F)C(=C)C: 0.635
C=CC[C@@H](C=C)C[C@H](C=C)C(F)(F)F: 0.744
C=C[C@@H](C[C@H](C=C)C(F)(F)F)C1CC1: 1.041

C16H22N2O2 (±0.013 eV):

CNc1cccc(N(C)C/C=C/[C@@H]2CO[C@@H]3CO[C@H]23)c1: 0.000
CNc1cccc(N(C)C/C=C/[C@@H]2CO[C@H]3CO[C@@H]23)c1: 0.060
CNc1cccc(N(C)C/C=C/[C@@H]2CO[C@H]3CO[C@H]23)c1: 1.596
CNc1cccc(N(C)C/C=C/[C@@H]2CO[C@@H]3CO[C@@H]23)c1: 1.615

C8H14F2N2O2S2 (±0.011 eV):

NS(=O)(=O)[C@@H]1CC[C@]2(C(F)F)CS[C@@H]2NC1: 0.000
NS(=O)(=O)[C@@H]1CC[C@@]2(C(F)F)CS[C@H]2NC1: 0.050
NS(=O)(=O)[C@@H]1CC[C@]2(C(F)F)CS[C@H]2NC1: 0.273
NS(=O)(=O)[C@@H]1CC[C@@]2(C(F)F)CS[C@@H]2NC1: 0.434

C10H13NO2 (±0.01 eV):

C#C[C@@H]1C(=O)NC(=O)[C@H]1C(C)(C)C: 0.000
C#C[C@@H]1C(=O)NC(=O)[C@@H]1C(C)(C)C: 0.151